## Heats of reaction (calculated, gas phase, 298.15 K, ±2 to 5 kJ/mol)

reaction	type	ΔH (kJ/mol)
OCc1cc(Br)no1 + O[N+](=O)[O-] (nitric acid) ⇌ O=[N+]([O-])c1c(Br)noc1CO + O (water)	nitration of the aromatic ring with nitric acid	-98
OCc1cc(Br)no1 + ClCl (chlorine) ⇌ OC(Cl)c1cc(Br)no1 + Cl (hydrogen chloride)	chlorination of a saturated carbon	-127
OCc1cc(Br)no1 + ClCl (chlorine) ⇌ OCc1onc(Br)c1Cl + Cl (hydrogen chloride)	chlorination of the aromatic ring	-103
OCc1cc(Br)no1 ⇌ O=Cc1cc(Br)no1 + [H][H] (hydrogen)	loss of hydrogen from the alcohol	77
COc1ccc(CNC(=O)CCC(=O)O)cc1 + C (methane) ⇌ CNC(=O)CCC(=O)O + COc1ccc(C)cc1	exchange of groups with methane	23
COc1ccc(CNC(=O)CCC(=O)O)cc1 + O[N+](=O)[O-] (nitric acid) ⇌ COc1ccc(CNC(=O)CCC(=O)O)cc1[N+](=O)[O-] + O (water)	nitration of the aromatic ring with nitric acid	-111
COc1ccc(CNC(=O)CCC(=O)O)cc1 + O (water) ⇌ COc1ccc(CN)cc1 + O=C(O)CCC(=O)O	hydrolysis of the C(=O)-N bond	34
COc1ccc(CNC(=O)CCC(=O)O)cc1 + ClCl (chlorine) ⇌ COc1ccc(CNC(=O)C(Cl)CC(=O)O)cc1 + Cl (hydrogen chloride)	chlorination of a saturated carbon	-107
Fc1cccnc1-c1ccccc1 + O[N+](=O)[O-] (nitric acid) ⇌ O=[N+]([O-])c1ccnc(-c2ccccc2)c1F + O (water)	nitration of the aromatic ring with nitric acid	-89
Fc1cccnc1-c1ccccc1 + O[N+](=O)[O-] (nitric acid) ⇌ O=[N+]([O-])c1cccc(-c2ncccc2F)c1 + O (water)	nitration of the aromatic ring with nitric acid	-128
Fc1cccnc1-c1ccccc1 + ClCl (chlorine) ⇌ Fc1cccnc1-c1cccc(Cl)c1 + Cl (hydrogen chloride)	chlorination of the aromatic ring	-123
Fc1cccnc1-c1ccccc1 + ClCl (chlorine) ⇌ Fc1cc(Cl)cnc1-c1ccccc1 + Cl (hydrogen chloride)	chlorination of the aromatic ring	-117
CC#CC1CC1[Si](C)(C)C + [H][H] (hydrogen) ⇌ CC#CCCC[Si](C)(C)C	opening of the three-membered ring with hydrogen	-139
CC#CC1CC1[Si](C)(C)C + ClCl (chlorine) ⇌ CC#CC1CC1(Cl)[Si](C)(C)C + Cl (hydrogen chloride)	chlorination of a saturated carbon	-124
CC#CC1CC1[Si](C)(C)C + [H][H] (hydrogen) ⇌ CC=CC1CC1[Si](C)(C)C	hydrogenation of the C#C bond to C=C	-155
CC#CC1CC1[Si](C)(C)C + C (methane) ⇌ C#CC (propyne) + CC1CC1[Si](C)(C)C	exchange of groups with methane	27
C#Cc1cc2cccc(C)c2c(C(=O)NC2CCCCC2)n1 + ClCl (chlorine) ⇌ C#Cc1cc2cccc(C)c2c(C(=O)NC2CCCC(Cl)C2)n1 + Cl (hydrogen chloride)	chlorination of a saturated carbon	-130
C#Cc1cc2cccc(C)c2c(C(=O)NC2CCCCC2)n1 + ClCl (chlorine) ⇌ C#Cc1cc2ccc(Cl)c(C)c2c(C(=O)NC2CCCCC2)n1 + Cl (hydrogen chloride)	chlorination of the aromatic ring	-120
C#Cc1cc2cccc(C)c2c(C(=O)NC2CCCCC2)n1 + O[N+](=O)[O-] (nitric acid) ⇌ C#Cc1cc2c([N+](=O)[O-])ccc(C)c2c(C(=O)NC2CCCCC2)n1 + O (water)	nitration of the aromatic ring with nitric acid	-107
C#Cc1cc2cccc(C)c2c(C(=O)NC2CCCCC2)n1 + ClCl (chlorine) ⇌ C#Cc1cc2cccc(C)c2c(C(=O)NC2(Cl)CCCCC2)n1 + Cl (hydrogen chloride)	chlorination of a saturated carbon	-131
COc1ccc(C(CO)CO)cc1 ⇌ C=C(CO)c1ccc(OC)cc1 + O (water)	loss of water	30
COc1ccc(C(CO)CO)cc1 + O[N+](=O)[O-] (nitric acid) ⇌ COc1ccc(C(CO)CO)cc1[N+](=O)[O-] + O (water)	nitration of the aromatic ring with nitric acid	-103
COc1ccc(C(CO)CO)cc1 ⇌ COc1ccc(C(C=O)CO)cc1 + [H][H] (hydrogen)	loss of hydrogen from the alcohol	67
COc1ccc(C(CO)CO)cc1 + C (methane) ⇌ CCO (ethanol) + COc1ccc(CCO)cc1	exchange of groups with methane	17